**Enthalpies of isomers (calculated, gas phase, 298.15 K, machine-learned potential, ±0.3 kcal/mol)**

C6H9NO2S:

| isomer | ΔH relative to the lowest isomer listed (kcal/mol) |
| --- | --- |
| CS/N=C\C=C/OC(C)=O | 1.0 |
| CS/N=C/C=C/OC(C)=O | 0.0 |
| CS/N=C\C=C\OC(C)=O | 0.7 |
| CS/N=C/C=C\OC(C)=O | 0.2 |

C14H21BrN4O4:

| isomer | ΔH relative to the lowest isomer listed (kcal/mol) |
| --- | --- |
| CCNc1cc(CO)nnc1NC(=O)[C@H]1[C@@H](CCO)CO[C@@H]1Br | 0.1 |
| CCNc1cc(CO)nnc1NC(=O)[C@H]1[C@H](CCO)CO[C@H]1Br | 0.2 |
| CCNc1cc(CO)nnc1NC(=O)[C@H]1[C@@H](CCO)CO[C@H]1Br | 4.6 |
| CCNc1cc(CO)nnc1NC(=O)[C@H]1[C@H](CCO)CO[C@@H]1Br | 0.0 |